Computed reaction enthalpies from bond strengths (gas phase, 298.15 K, bond dissociation enthalpies in kJ/mol, ±1.9 kJ/mol)

CN(C)C(O)Cl + ClCl -> Cl + CN(CCl)C(O)Cl
Broken: H-C in CN(C)C(O)Cl 397.5, Cl-Cl in ClCl 242.0
Formed: H-Cl in Cl 431.1, C-Cl in CN(CCl)C(O)Cl 332.2
ΔH = 639.5 - 763.3 = -123.8 kJ/mol